## Computed length of the N-S bond by substituent (isolated molecules)

substituent: molecule; length of the N-S bond (Å)
- nitro: O=[N+]([O-])CS(=O)(=O)NCc1ccccc1; 1.614
- cyano: N#CCS(=O)(=O)NCc1ccccc1; 1.615
- methylsulfonyl: CS(=O)(=O)CS(=O)(=O)NCc1ccccc1; 1.616
- trifluoromethyl: O=S(=O)(CC(F)(F)F)NCc1ccccc1; 1.619
- bromo: O=S(=O)(CBr)NCc1ccccc1; 1.619
- acetamido: CC(=O)NCS(=O)(=O)NCc1ccccc1; 1.620
- hydroxy: O=S(=O)(CO)NCc1ccccc1; 1.622
- carboxy: O=C(O)CS(=O)(=O)NCc1ccccc1; 1.622
- formyl: O=CCS(=O)(=O)NCc1ccccc1; 1.623
- carbamoyl: NC(=O)CS(=O)(=O)NCc1ccccc1; 1.623
- mercapto: O=S(=O)(CS)NCc1ccccc1; 1.626
- phenyl: O=S(=O)(Cc1ccccc1)NCc1ccccc1; 1.626
- methylthio: CSCS(=O)(=O)NCc1ccccc1; 1.627
- cyclopropyl: O=S(=O)(CC1CC1)NCc1ccccc1; 1.628
- acetoxy: CC(=O)OCS(=O)(=O)NCc1ccccc1; 1.629
- vinyl: C=CCS(=O)(=O)NCc1ccccc1; 1.641
- methyl: CCS(=O)(=O)NCc1ccccc1; 1.649
- isopropyl: CC(C)CS(=O)(=O)NCc1ccccc1; 1.650
- dimethylamino: CN(C)CS(=O)(=O)NCc1ccccc1; 1.652
- amino: NCS(=O)(=O)NCc1ccccc1; 1.652